Bond dissociation enthalpy by substituent (calculated, isolated molecules, 298.15 K, ±2 kJ/mol):

substituent,molecule,product,bond dissociation enthalpy (kJ/mol)
2-thienyl,OCC(CO)c1cccs1,[O]CC(CO)c1cccs1 + [H],441
chloro,OCC(Cl)CO,[O]CC(Cl)CO + [H],442
dihydroxyboryl,OCC(CO)B(O)O,[O]CC(CO)B(O)O + [H],445
methoxymethyl,COCC(CO)CO,COCC(C[O])CO + [H],445
cyanomethyl,N#CCC(CO)CO,N#CCC(C[O])CO + [H],447